Distorted molecules: calculated positions (Å), displacements from the relaxed shape (Å), forces (kcal/mol/Å, ±0.2) and work on the way back, half of force times distance (kcal/mol); atoms in the order of the SMILES, hydrogens last

FC(F)[SiH2]CC1CCC1

atom x y z dx dy dz Fx Fy Fz work
F1 2.951 0.789 -1.494 -0.110 0.221 -0.059 4.3 -57.0 62.3 8.4
C2 3.017 -0.076 -0.271 0.067 0.090 0.008 -550.3 51.1 -146.2 16.7
F3 2.350 -1.363 -0.468 -0.045 0.009 0.163 42.8 36.1 -18.6 2.3
Si4 1.775 0.622 1.120 -0.045 -0.137 0.163 10.2 38.3 -81.9 9.5
C5 0.120 1.029 0.134 -0.104 -0.187 0.026 105.8 146.0 25.2 18.8
C6 -0.575 -0.145 -0.385 0.015 -0.169 -0.015 -366.0 258.5 449.5 28.0
C7 -1.125 -0.836 0.793 0.057 0.113 0.115 31.8 -246.8 -150.9 21.7
C8 -2.442 -1.156 -0.285 -0.009 -0.081 -0.067 -48.0 2.0 98.3 3.2
C9 -1.965 0.068 -0.827 0.064 -0.190 0.058 -31.2 186.6 -123.1 22.3
H10 3.792 -0.132 -0.025 -0.173 0.241 -0.088 482.4 -53.6 124.6 53.7
H11 2.656 1.806 1.292 0.084 -0.145 -0.102 -13.9 7.7 15.8 1.9
H12 1.626 -0.165 2.280 0.007 -0.019 0.173 2.0 -20.5 22.5 -2.1
H13 -0.305 1.841 0.822 0.068 0.033 0.013 -16.1 -39.3 -12.5 1.3
H14 0.619 1.934 -0.605 0.153 0.059 0.125 -28.9 -65.9 22.4 2.8
H15 -0.087 -0.339 -0.964 -0.057 0.208 0.148 383.5 -220.0 -449.3 67.1
H16 -0.631 -1.910 0.928 -0.010 -0.059 0.014 -16.8 54.6 17.1 1.4
H17 -1.451 -0.388 1.578 -0.036 0.031 -0.026 -37.1 71.8 106.8 -0.4
H18 -3.382 -0.917 0.356 0.022 0.208 0.087 21.9 -36.7 -37.7 5.2
H19 -2.390 -1.979 -1.021 -0.052 -0.071 -0.109 -3.0 0.4 26.5 1.4
H20 -2.146 0.449 -1.987 0.030 0.084 -0.029 11.3 -38.9 51.1 2.2
H21 -2.365 1.178 -0.412 0.119 0.071 -0.038 15.1 -74.5 -1.9 1.7

Sum of the work: 267.0 kcal/mol. Energy above the relaxed shape: 239.2 kcal/mol

C#CCCOc1ccccc1

atom x y z dx dy dz Fx Fy Fz work
C1 2.824 1.941 3.678 0.143 -0.051 0.099 -79.4 -54.9 -46.4 6.6
C2 1.943 1.307 3.120 0.149 0.032 -0.071 -26.1 14.1 6.8 2.0
C3 0.760 0.582 2.563 0.033 0.165 -0.121 39.8 -70.6 41.4 7.7
C4 0.643 0.503 1.137 -0.021 0.042 -0.031 -18.2 7.8 -84.8 -1.7
O5 -0.513 -0.598 0.569 -0.112 -0.207 -0.220 90.1 92.9 181.2 34.6
C6 -0.691 -0.545 -0.711 -0.031 -0.033 -0.168 11.8 -25.2 130.9 10.8
C7 0.120 0.058 -1.457 0.067 -0.084 0.086 -28.4 13.3 -261.7 12.8
C8 -0.403 -0.091 -2.945 -0.099 -0.033 -0.068 -39.1 -35.7 106.2 1.1
C9 -1.616 -0.891 -3.172 -0.264 0.007 0.044 157.6 88.9 -72.7 22.1
C10 -2.052 -1.570 -2.086 0.006 -0.021 0.119 -126.5 -64.1 -104.4 5.9
C11 -1.664 -1.420 -0.877 0.053 -0.059 -0.001 -58.9 -55.2 59.9 0.0
H12 3.655 2.422 3.935 0.196 -0.199 0.001 61.5 36.9 25.8 -2.4
H13 0.858 -0.463 2.836 -0.034 0.149 -0.169 21.0 -13.9 11.5 2.4
H14 -0.218 0.598 2.871 0.015 -0.136 -0.219 -53.4 46.8 45.9 8.6
H15 0.419 1.589 0.855 -0.061 0.107 0.031 2.0 -42.1 -22.0 2.7
H16 1.568 0.070 0.772 -0.037 -0.042 0.035 -2.1 10.1 -20.6 0.5
H17 0.740 0.833 -1.414 -0.132 0.031 -0.109 62.6 57.0 28.6 4.8
H18 0.119 0.454 -3.668 -0.133 0.000 -0.018 10.8 12.4 -29.1 0.5
H19 -1.610 -0.956 -4.304 0.011 0.090 -0.052 -38.0 -17.3 37.1 2.0
H20 -2.953 -2.127 -2.309 -0.075 0.080 0.145 -0.8 -16.1 6.7 0.1
H21 -2.112 -1.895 0.055 0.140 -0.038 0.135 13.9 14.7 -40.2 2.0

Sum of the work: 122.9 kcal/mol. Energy above the relaxed shape: 131.5 kcal/mol

C=C[C@H](S/C=C/CC)C(C)=O

atom x y z dx dy dz Fx Fy Fz work
C1 -0.941 -1.267 -2.880 0.000 0.000 0.000 -0.4 0.3 -0.6 0.0
C2 -0.572 -1.130 -1.607 0.000 0.000 0.000 -1.9 -2.4 0.2 0.0
C3 -1.544 -1.072 -0.481 0.000 0.000 0.000 18.7 2.7 6.8 0.0
S4 -1.433 0.619 0.354 0.199 0.027 0.059 -193.3 -24.5 -54.2 21.2
C5 0.038 0.817 0.786 0.000 0.000 0.000 150.5 2.0 38.9 0.0
C6 0.685 1.964 0.560 0.000 0.000 0.000 17.1 6.7 1.7 0.0
C7 2.069 2.246 1.053 0.000 0.000 0.000 -2.1 2.3 2.7 0.0
C8 3.022 2.568 -0.096 0.000 0.000 0.000 -0.1 0.3 0.0 0.0
C9 -1.227 -2.040 0.648 0.000 0.000 0.000 -0.6 -0.3 -2.9 0.0
C10 -2.400 -2.541 1.445 0.000 0.000 0.000 -0.1 -0.1 0.4 0.0
O11 -0.084 -2.361 0.891 0.000 0.000 0.000 1.3 0.2 1.1 0.0
H12 -0.210 -1.304 -3.674 0.000 0.000 0.000 0.1 0.0 -0.1 0.0
H13 -1.984 -1.340 -3.161 0.000 0.000 0.000 0.2 0.0 0.1 0.0
H14 0.473 -1.062 -1.338 0.000 0.000 0.000 0.4 -0.1 0.0 0.0
H15 -2.564 -1.235 -0.834 0.000 0.000 0.000 -0.7 10.8 4.1 0.0
H16 0.499 0.007 1.339 0.000 0.000 0.000 10.7 1.8 2.4 0.0
H17 0.195 2.741 -0.017 0.000 0.000 0.000 -0.5 -0.7 -1.1 0.0
H18 2.435 1.388 1.618 0.000 0.000 0.000 -0.2 0.1 0.0 0.0
H19 2.039 3.093 1.743 0.000 0.000 0.000 1.4 0.4 0.4 0.0
H20 4.019 2.798 0.277 0.000 0.000 0.000 -0.3 0.1 0.0 0.0
H21 2.668 3.427 -0.665 0.000 0.000 0.000 0.0 0.0 0.1 0.0
H22 3.099 1.724 -0.779 0.000 0.000 0.000 -0.1 -0.3 -0.2 0.0
H23 -3.065 -1.719 1.702 0.000 0.000 0.000 -0.2 0.2 0.0 0.0
H24 -2.963 -3.248 0.831 0.000 0.000 0.000 0.1 0.3 0.0 0.0
H25 -2.052 -3.043 2.342 0.000 0.000 0.000 0.0 0.1 0.1 0.0

Sum of the work: 21.2 kcal/mol. Energy above the relaxed shape: 18.1 kcal/mol

CSC/C(O)=C/NC(C)=O

atom x y z dx dy dz Fx Fy Fz work
C1 1.112 1.264 -2.889 0.044 0.057 -0.007 -98.4 -20.6 190.5 3.4
S2 2.618 1.058 -2.081 -0.043 0.027 -0.020 29.8 -9.2 34.7 1.1
C3 2.069 1.136 -0.244 -0.054 -0.088 0.094 84.7 175.3 -83.5 13.9
C4 1.255 0.150 0.136 0.063 0.010 0.061 -107.8 -84.4 36.1 2.7
O5 1.543 -1.180 -0.109 -0.052 -0.032 0.055 47.1 12.9 -38.9 2.5
C6 0.082 0.408 0.706 0.064 0.058 0.031 -50.0 -97.5 11.2 4.3
N7 -0.815 -0.695 1.063 -0.010 0.012 0.001 42.1 57.0 -22.0 -0.1
C8 -2.051 -0.534 1.650 -0.032 -0.031 -0.007 149.1 -201.5 -47.5 -0.9
C9 -2.679 -1.780 1.990 0.104 -0.027 -0.021 -172.4 37.5 46.4 10.0
O10 -2.384 0.487 1.904 0.070 -0.124 0.025 -118.3 265.0 65.7 19.7
H11 1.193 1.044 -3.787 -0.048 -0.012 0.157 24.5 -41.8 -193.3 15.5
H12 0.304 0.432 -2.492 -0.057 -0.032 0.028 41.2 46.9 -16.2 2.2
H13 0.648 2.219 -2.775 -0.020 0.013 -0.054 -3.1 16.4 4.6 0.0
H14 3.021 1.155 0.210 -0.028 -0.028 -0.030 29.8 -5.5 14.6 0.6
H15 1.747 2.314 -0.184 0.083 0.114 0.008 0.2 -74.2 7.4 4.2
H16 2.206 -1.152 -0.887 -0.017 -0.036 0.011 -32.2 -4.5 38.0 -0.6
H17 -0.451 1.258 0.862 -0.106 -0.076 -0.058 -8.8 66.6 8.8 2.3
H18 -0.422 -1.549 0.886 0.056 0.092 -0.005 16.1 -59.6 -9.3 2.3
H19 -3.739 -1.656 1.412 -0.059 0.139 0.014 55.5 -25.0 19.0 3.2
H20 -3.168 -1.785 3.070 -0.076 -0.102 0.020 32.8 11.6 -42.8 2.3
H21 -2.223 -2.672 1.919 -0.017 -0.008 0.055 38.2 -65.2 -23.6 0.7

Sum of the work: 89.3 kcal/mol. Energy above the relaxed shape: 86.7 kcal/mol

C=CC/C(CCOC)=N/C

atom x y z dx dy dz Fx Fy Fz work
C1 -0.018 -0.359 -3.610 0.020 -0.008 0.053 56.8 -199.5 -140.2 2.3
C2 -0.106 0.591 -2.876 0.090 -0.088 -0.043 -53.9 287.8 152.2 18.4
C3 0.653 0.981 -1.553 0.070 0.100 0.014 -75.8 -237.3 -2.9 14.5
C4 -0.478 0.751 -0.327 -0.153 -0.029 0.034 96.8 156.6 -7.4 9.8
C5 -0.705 -0.629 0.023 0.000 -0.007 -0.031 -112.5 13.9 19.2 0.3
C6 0.342 -1.168 0.806 -0.044 0.126 -0.061 -80.9 -139.5 95.0 9.9
O7 0.472 -0.633 2.018 -0.067 -0.036 -0.065 12.7 68.5 68.6 3.9
C8 1.506 -1.137 2.828 -0.085 -0.009 -0.028 98.8 179.4 -97.1 3.6
N9 -0.632 1.921 0.383 0.086 0.057 0.207 -25.4 -112.4 -65.1 11.0
C10 -1.685 1.781 1.418 -0.066 -0.016 0.098 9.4 -47.3 -8.3 0.3
H11 0.853 -1.080 -3.487 0.148 0.035 -0.014 -30.7 11.9 2.0 2.1
H12 -0.595 -0.506 -4.514 0.042 -0.054 0.043 -0.7 1.6 2.4 0.0
H13 -0.841 1.584 -3.138 0.108 0.155 -0.090 34.4 -70.1 12.3 4.1
H14 1.466 0.015 -1.544 0.090 -0.117 -0.035 -38.3 65.2 13.2 5.8
H15 1.064 1.854 -1.618 0.030 -0.019 -0.061 52.5 117.3 2.8 0.4
H16 -0.788 -1.215 -0.860 0.083 0.001 -0.012 -9.3 -12.7 -17.0 0.3
H17 -1.672 -0.727 0.690 -0.044 -0.101 0.060 35.4 3.2 -36.9 2.0
H18 -0.019 -2.338 1.105 -0.138 0.001 0.039 15.9 47.6 -31.4 1.7
H19 1.189 -1.338 0.378 -0.147 -0.043 0.062 125.0 -9.9 -69.9 11.1
H20 2.593 -1.194 2.240 0.050 -0.133 -0.081 -58.5 13.0 27.9 3.5
H21 1.355 -2.015 3.044 -0.049 0.161 -0.067 -44.7 -215.7 53.1 18.0
H22 1.652 -0.575 3.734 0.002 -0.032 -0.034 -5.6 14.3 -1.0 0.2
H23 -1.268 1.083 2.203 -0.046 -0.078 0.093 -18.9 20.8 -11.9 0.9
H24 -2.684 1.381 1.007 -0.084 -0.036 -0.017 35.2 14.8 14.5 1.9
H25 -1.763 2.770 1.744 -0.007 -0.032 0.032 -17.4 28.6 26.0 0.0

Sum of the work: 126.3 kcal/mol. Energy above the relaxed shape: 124.7 kcal/mol